# Conformers, computed (gas phase, atoms numbered as in the SMILES, hydrogens last, ±0.1 kcal/mol)

## CCO[C@@]1(CN[C@H]2CSCS2)C[C@@H](/C=C\c2cccs2)CN1

conformer: shape, relative energy (kcal/mol)
1: C1-C2-O3-C4 71°; C2-O3-C4-C5 146°; O3-C4-C5-N6 -70°; C4-C5-N6-C7 -177°; C5-N6-C7-C8 179°, 0.00
2: C1-C2-O3-C4 -174°; C2-O3-C4-C5 -50°; O3-C4-C5-N6 -43°; C4-C5-N6-C7 -64°; C5-N6-C7-C8 -174°, 0.85
3: C1-C2-O3-C4 171°; C2-O3-C4-C5 49°; O3-C4-C5-N6 55°; C4-C5-N6-C7 161°; C5-N6-C7-C8 178°, 1.44
4: C1-C2-O3-C4 -172°; C2-O3-C4-C5 -49°; O3-C4-C5-N6 -46°; C4-C5-N6-C7 -71°; C5-N6-C7-C8 -174°, 1.62
5: C1-C2-O3-C4 177°; C2-O3-C4-C5 -66°; O3-C4-C5-N6 -64°; C4-C5-N6-C7 89°; C5-N6-C7-C8 67°, 2.52

## OCC[C@H]1CC[C@H](Cl)CC1

1: H11-O1-C2-C3 -178°; O1-C2-C3-C4 -58°; C2-C3-C4-C5 177°; C3 on C4 equatorial; Cl8 on C7 equatorial, 0.00
2: H11-O1-C2-C3 -62°; O1-C2-C3-C4 -56°; C2-C3-C4-C5 175°; C3 on C4 equatorial; Cl8 on C7 equatorial, 0.29
3: H11-O1-C2-C3 -179°; O1-C2-C3-C4 -175°; C2-C3-C4-C5 173°; C3 on C4 equatorial; Cl8 on C7 equatorial, 0.70
4: H11-O1-C2-C3 61°; O1-C2-C3-C4 -178°; C2-C3-C4-C5 174°; C3 on C4 equatorial; Cl8 on C7 equatorial, 0.76
5: H11-O1-C2-C3 -177°; O1-C2-C3-C4 -78°; C2-C3-C4-C5 64°; C3 on C4 equatorial; Cl8 on C7 equatorial, 1.09

## CO/C=C/CSC

1: C1-O2-C3-C4 0°; C3-C4-C5-S6 114°; C4-C5-S6-C7 -66°, 0.00
2: C1-O2-C3-C4 1°; C3-C4-C5-S6 112°; C4-C5-S6-C7 171°, 1.25
3: C1-O2-C3-C4 2°; C3-C4-C5-S6 114°; C4-C5-S6-C7 69°, 1.73
4: C1-O2-C3-C4 -165°; C3-C4-C5-S6 113°; C4-C5-S6-C7 -65°, 2.35
5: C1-O2-C3-C4 174°; C3-C4-C5-S6 114°; C4-C5-S6-C7 -65°, 2.39

17
CO/C=C/CSC conformer 1, 0.00 kcal/mol
C -1.53 2.02 1.20
O -0.14 2.08 0.93
C 0.32 1.20 0.02
C -0.38 0.27 -0.65
C 0.29 -0.65 -1.62
S 0.25 -2.39 -1.10
C 1.29 -2.27 0.37
H -1.73 2.80 1.93
H -2.11 2.19 0.30
H -1.79 1.05 1.62
H 1.38 1.32 -0.13
H -1.44 0.13 -0.49
H -0.22 -0.64 -2.58
H 1.32 -0.35 -1.79
H 0.87 -1.56 1.08
H 1.32 -3.25 0.82
H 2.30 -1.97 0.10

17
CO/C=C/CSC conformer 2, 1.25 kcal/mol
C -2.04 2.60 0.20
O -1.32 2.18 1.34
C -0.42 1.20 1.14
C -0.11 0.59 -0.02
C 0.90 -0.50 -0.07
S 0.08 -2.07 -0.45
C 1.55 -3.09 -0.72
H -2.72 3.37 0.53
H -1.36 3.01 -0.56
H -2.60 1.77 -0.24
H 0.07 0.93 2.06
H -0.61 0.85 -0.94
H 1.64 -0.31 -0.85
H 1.43 -0.59 0.89
H 2.14 -3.17 0.19
H 1.20 -4.08 -1.00
H 2.16 -2.68 -1.52

17
CO/C=C/CSC conformer 3, 1.73 kcal/mol
C 2.62 0.97 0.31
O 1.97 1.64 -0.75
C 0.65 1.37 -0.90
C -0.10 0.56 -0.16
C -1.55 0.34 -0.47
S -1.94 -1.36 -0.99
C -1.67 -2.21 0.57
H 3.66 1.28 0.28
H 2.18 1.23 1.27
H 2.56 -0.11 0.17
H 0.25 1.90 -1.75
H 0.31 0.03 0.69
H -2.19 0.58 0.38
H -1.85 0.97 -1.31
H -1.94 -3.25 0.42
H -0.63 -2.16 0.88
H -2.31 -1.79 1.35

17
CO/C=C/CSC conformer 4, 2.35 kcal/mol
C 2.56 0.47 1.65
O 1.31 -0.21 1.61
C 0.42 0.34 0.74
C -0.88 0.03 0.78
C -1.84 0.57 -0.22
S -2.52 -0.71 -1.32
C -1.02 -1.19 -2.17
H 3.19 -0.10 2.32
H 3.02 0.50 0.66
H 2.43 1.48 2.03
H 0.83 1.02 0.01
H -1.24 -0.66 1.52
H -2.72 1.00 0.27
H -1.38 1.35 -0.83
H -0.27 -1.55 -1.46
H -1.28 -1.99 -2.85
H -0.61 -0.36 -2.74

## CO/C=C\CSC

1: C1-O2-C3-C4 167°; C3-C4-C5-S6 107°; C4-C5-S6-C7 -65°, 0.00
2: C1-O2-C3-C4 175°; C3-C4-C5-S6 -108°; C4-C5-S6-C7 65°, 0.04
3: C1-O2-C3-C4 166°; C3-C4-C5-S6 -113°; C4-C5-S6-C7 -173°, 1.63
4: C1-O2-C3-C4 -175°; C3-C4-C5-S6 -103°; C4-C5-S6-C7 -64°, 1.79

17
CO/C=C\CSC conformer 1, 0.00 kcal/mol
C -2.38 -0.75 -0.97
O -1.21 -0.11 -0.50
C -0.06 -0.58 -1.08
C 1.10 0.06 -0.96
C 1.28 1.33 -0.22
S 2.17 1.10 1.35
C 0.96 0.09 2.21
H -3.21 -0.33 -0.41
H -2.53 -0.56 -2.03
H -2.34 -1.83 -0.80
H -0.16 -1.52 -1.61
H 1.97 -0.41 -1.40
H 1.90 2.03 -0.78
H 0.33 1.81 -0.01
H 1.38 -0.15 3.19
H 0.03 0.64 2.35
H 0.77 -0.83 1.67

17
CO/C=C\CSC conformer 2, 0.04 kcal/mol
C -0.31 -2.45 0.89
O 0.34 -1.29 0.40
C -0.04 -0.94 -0.86
C 0.39 0.18 -1.44
C 1.27 1.19 -0.77
S 0.38 2.71 -0.35
C -0.77 2.04 0.86
H 0.12 -2.66 1.86
H -1.38 -2.28 0.99
H -0.14 -3.30 0.23
H -0.69 -1.63 -1.37
H 0.05 0.39 -2.44
H 2.07 1.51 -1.44
H 1.72 0.78 0.13
H -1.36 1.24 0.42
H -0.23 1.67 1.73
H -1.43 2.85 1.16

17
CO/C=C\CSC conformer 3, 1.63 kcal/mol
C -2.19 -2.10 -1.11
O -1.00 -1.48 -0.65
C -0.47 -0.60 -1.53
C 0.48 0.27 -1.19
C 1.01 0.42 0.20
S 0.52 2.03 0.86
C 1.46 1.99 2.39
H -2.47 -2.84 -0.36
H -2.99 -1.37 -1.21
H -2.03 -2.59 -2.07
H -0.84 -0.67 -2.55
H 0.87 0.92 -1.96
H 0.61 -0.37 0.84
H 2.10 0.37 0.21
H 1.27 2.93 2.92
H 1.15 1.16 3.02
H 2.53 1.91 2.19

17
CO/C=C\CSC conformer 4, 1.79 kcal/mol
C -2.03 -0.16 2.57
O -1.46 0.11 1.30
C -0.10 0.06 1.29
C 0.61 0.38 0.20
C -0.00 0.82 -1.08
S -0.03 -0.46 -2.37
C 1.74 -0.67 -2.61
H -3.10 -0.11 2.44
H -1.75 -1.16 2.91
H -1.71 0.57 3.31
H 0.37 -0.27 2.21
H 1.68 0.29 0.28
H -1.05 1.08 -0.93
H 0.52 1.69 -1.48
H 2.22 0.28 -2.86
H 2.21 -1.09 -1.73
H 1.87 -1.36 -3.44

## C=CCCN(C)C(=O)CC

1: C1-C2-C3-C4 113°; C2-C3-C4-N5 -62°; C3-C4-N5-C6 102°; C4-N5-C7-O8 1°; N5-C7-C9-C10 177°, 0.00
2: C1-C2-C3-C4 118°; C2-C3-C4-N5 59°; C3-C4-N5-C6 66°; C4-N5-C7-O8 169°; N5-C7-C9-C10 -177°, 0.16
3: C1-C2-C3-C4 12°; C2-C3-C4-N5 64°; C3-C4-N5-C6 55°; C4-N5-C7-O8 -2°; N5-C7-C9-C10 -176°, 0.45
4: C1-C2-C3-C4 115°; C2-C3-C4-N5 58°; C3-C4-N5-C6 -105°; C4-N5-C7-O8 -4°; N5-C7-C9-C10 -178°, 0.48
5: C1-C2-C3-C4 115°; C2-C3-C4-N5 176°; C3-C4-N5-C6 -82°; C4-N5-C7-O8 6°; N5-C7-C9-C10 -178°, 0.50

## CC(=O)OCSC(=O)CCl

1: C1-C2-O4-C5 177°; C2-O4-C5-S6 179°; O4-C5-S6-C7 81°; C5-S6-C7-O8 2°; S6-C7-C9-Cl10 -7°, 0.00
2: C1-C2-O4-C5 -177°; C2-O4-C5-S6 179°; O4-C5-S6-C7 -81°; C5-S6-C7-O8 -4°; S6-C7-C9-Cl10 170°, 1.18
3: C1-C2-O4-C5 176°; C2-O4-C5-S6 -179°; O4-C5-S6-C7 81°; C5-S6-C7-O8 0°; S6-C7-C9-Cl10 -75°, 1.32
4: C1-C2-O4-C5 176°; C2-O4-C5-S6 -177°; O4-C5-S6-C7 82°; C5-S6-C7-O8 -1°; S6-C7-C9-Cl10 -85°, 1.36
5: C1-C2-O4-C5 -176°; C2-O4-C5-S6 -179°; O4-C5-S6-C7 -82°; C5-S6-C7-O8 1°; S6-C7-C9-Cl10 91°, 1.41

17
CC(=O)OCSC(=O)CCl conformer 1, 0.00 kcal/mol
C 1.43 2.84 0.68
C 0.70 1.73 1.37
O 0.78 1.45 2.54
O -0.08 1.04 0.51
C -0.74 -0.08 1.10
S -1.74 -0.88 -0.15
C -0.43 -1.81 -0.91
O 0.71 -1.80 -0.53
C -0.80 -2.65 -2.11
Cl -2.54 -2.71 -2.47
H 1.86 3.50 1.41
H 2.22 2.41 0.07
H 0.75 3.38 0.02
H -1.40 0.25 1.89
H -0.00 -0.78 1.49
H -0.29 -2.23 -2.98
H -0.45 -3.66 -1.94

17
CC(=O)OCSC(=O)CCl conformer 2, 1.18 kcal/mol
C -0.21 1.90 -2.61
C 0.01 2.02 -1.14
O -0.20 3.00 -0.46
O 0.49 0.86 -0.62
C 0.65 0.89 0.79
S 1.27 -0.70 1.33
C -0.29 -1.58 1.33
O -1.34 -1.07 1.10
C -0.07 -3.05 1.63
Cl -1.59 -3.90 1.91
H -0.49 2.86 -3.01
H 0.69 1.53 -3.09
H -1.00 1.17 -2.79
H 1.38 1.64 1.08
H -0.30 1.09 1.28
H 0.43 -3.51 0.78
H 0.56 -3.16 2.51

17
CC(=O)OCSC(=O)CCl conformer 3, 1.32 kcal/mol
C 0.38 1.86 2.67
C 0.31 0.42 2.27
O 0.78 -0.50 2.87
O -0.36 0.27 1.11
C -0.39 -1.07 0.63
S -1.27 -1.11 -0.93
C 0.06 -0.57 -1.98
O 1.16 -0.30 -1.59
C -0.33 -0.48 -3.44
Cl -0.43 -2.10 -4.15
H -0.59 2.34 2.55
H 0.72 1.94 3.70
H 1.09 2.37 2.01
H -0.91 -1.71 1.32
H 0.63 -1.43 0.47
H 0.44 0.08 -3.97
H -1.30 -0.00 -3.56

17
CC(=O)OCSC(=O)CCl conformer 4, 1.36 kcal/mol
C -2.75 -1.32 -1.20
C -2.27 -0.51 -0.04
O -2.94 0.24 0.63
O -0.95 -0.72 0.18
C -0.42 0.09 1.22
S 1.34 -0.24 1.36
C 1.89 0.81 0.04
O 1.16 1.47 -0.66
C 3.39 0.81 -0.14
Cl 4.11 2.00 0.97
H -3.83 -1.22 -1.30
H -2.48 -2.37 -1.07
H -2.26 -0.97 -2.11
H -0.87 -0.16 2.18
H -0.57 1.14 1.00
H 3.63 1.11 -1.15
H 3.82 -0.16 0.09